Computed enthalpies of isomers (gas phase, 298.15 K)

C12H9F2N (±0.03 eV):

isomer: ΔH relative to the lowest isomer listed (eV)
FC(F)c1cccc(-c2ccncc2)c1: 0.000
FC(F)c1ccc(-c2ccncc2)cc1: 0.003

C13H19NO3 (±0.03 eV):

COCCC(=O)N(C)Cc1ccc(OC)cc1: 0.723
COc1ccc(CN(C)C(=O)CCCO)cc1: 0.178
CO[C@@H]1NCCC[C@@]1(O)OCc1ccccc1: 0.481
COc1ccc(C[C@@H](OC(C)=O)N(C)C)cc1: 0.233
c1nc(OC[C@@H]2CO[C@H]3CCCCC[C@@H]23)co1: 1.034
NC[C@H]1C[C@@H]([C@@H](O)Oc2ccccc2CO)C1: 0.910
C[C@@H](COc1ccccc1)OC(=O)CN(C)C: 0.479
COC(CNC(C)=O)(Cc1ccccc1)OC: 0.000
CC(C)(Oc1ccc(CO)cc1)[C@@H]1CNCO1: 0.828
COc1ccc(CC(=O)C[C@@H](O)N(C)C)cc1: 0.701
C[C@@H](CN(C)C)OC(=O)COc1ccccc1: 0.516
COC(=O)[C@@]1(OC)[C@@H]2[C@@H](C(C)(C)CC#N)C[C@@H]21: 1.867

C11H19NO (±0.01 eV):

C=C[C@@H](N/C=C\[C@@H]1CO1)C(C)(C)C: 0.000
C=C[C@@H](N/C=C/[C@H]1CO1)C(C)(C)C: 0.067
C=C[C@@H](N/C=C/[C@@H]1CO1)C(C)(C)C: 0.067
C=C[C@@H](N/C=C\[C@H]1CO1)C(C)(C)C: 0.040

C9H15NO2S (±0.01 eV):

CS[C@@]1(NC(C)=O)C[C@H]2CCO[C@H]21: 0.056
CS[C@@]1(NC(C)=O)C[C@@H]2CCO[C@@H]21: 0.000
CS[C@@]1(NC(C)=O)C[C@H]2CCO[C@@H]21: 1.280

C7H16N5P (±0.01 eV):

C[C@@H]([C@@H](CN)P(C)C)n1ncnn1: 0.033
C[C@@H]([C@H](CN)P(C)C)n1ncnn1: 0.000

C6H10N2O2S (±0.02 eV):

OCCOCCc1cnns1: 1.579
OCCCCOc1cnsn1: 0.643
C[C@@H](c1ncc[nH]1)S(C)(=O)=O: 0.000
CCc1cc(S(C)(=O)=O)[nH]n1: 0.841
CS(=O)(=O)CCc1ccn[nH]1: 0.626
CCc1nc(S(C)(=O)=O)c[nH]1: 0.218
CO[C@@H](C)c1snnc1CO: 1.536
CCc1c[nH]c(S(C)(=O)=O)n1: 0.327

C12H16Si (±0.02 eV):

CC#Cc1cccc([Si](C)(C)C)c1: 0.000
C#CCc1cccc([Si](C)(C)C)c1: 0.294
C#CCc1ccc([Si](C)(C)C)cc1: 0.311
CC#Cc1ccc([Si](C)(C)C)cc1: 0.001

C3H6N2OSi (±0.014 eV):

[N-]=[N+]=CC(=O)C[SiH3]: 1.851
N#C/C(C[SiH3])=N/O: 2.301
N#CC[SiH2]C(N)=O: 0.000